Electron affinities of radicals (calculated, isolated molecules, 298.15 K, ±2 kJ/mol)

radical	anion	electron affinity (kJ/mol)
[CH2]S(=O)C(=O)CCC(=O)C1CO1	[CH2-]S(=O)C(=O)CCC(=O)C1CO1	226
[CH2]S(=O)C(=O)CCC(=O)B(O)O	[CH2-]S(=O)C(=O)CCC(=O)B(O)O	278
CS(=O)C(=O)C[CH]C(=O)B(O)O	CS(=O)C(=O)C[CH-]C(=O)B(O)O	285
CS(=O)C(=O)[CH]CC(=O)C1CO1	CS(=O)C(=O)[CH-]CC(=O)C1CO1	297
CS(=O)C(=O)[CH]CC(=O)B(O)O	CS(=O)C(=O)[CH-]CC(=O)B(O)O	327
CS(=O)C(=O)CCC(=O)B([O])O	CS(=O)C(=O)CCC(=O)B([O-])O	370